Electron affinities of radicals, computed (gas phase, 298.15 K, machine-learned potential, ±0.03 eV)

radical	anion	electron affinity (eV)
CSc1ccc2ccc(C([NH])=O)cc2n1	CSc1ccc2ccc(C([NH-])=O)cc2n1	3.222
CSc1ccc2ccc(C([NH])=O)nc2c1	CSc1ccc2ccc(C([NH-])=O)nc2c1	3.108